**Enthalpies of homolysis (computed, isolated molecules, 298.15 K, some bonds left out, machine-learned potential, ±0.5 kcal/mol)**

C=Cc1cnc(C=C)nc1:

bond: radicals formed | enthalpy of homolysis (kcal/mol)
- C-H: C=[C]c1cnc(C=C)nc1 + hydrogen atom ([H]) | 102.1
- C-H: C=Cc1[c]nc(C=C)nc1 + hydrogen atom ([H]) | 106.0
- C-H: C=[C]c1ncc(C=C)cn1 + hydrogen atom ([H]) | 107.3
- C-H: [CH]=Cc1cnc(C=C)nc1 + hydrogen atom ([H]) | 111.1
- C-H: [CH]=Cc1ncc(C=C)cn1 + hydrogen atom ([H]) | 112.4
- C-C: C=Cc1cn[c]nc1 + vinyl radical ([CH]=C) | 115.6
- C-C: vinyl radical ([CH]=C) + C=Cc1nc[c]cn1 | 117.9

CC(=O)NC(Cc1ccc(F)cc1)N=O:

- C-N: CC(=O)N[CH]Cc1ccc(F)cc1 + [N]=O | 36.0
- C-C: CC(=O)N[CH]N=O + [CH2]c1ccc(F)cc1 | 49.0
- C-N: CC([NH])=O + O=N[CH]Cc1ccc(F)cc1 | 68.7
- C-H: CC(=O)N[C](Cc1ccc(F)cc1)N=O + hydrogen atom ([H]) | 69.8
- C-C: methyl radical ([CH3]) + O=[C]NC(Cc1ccc(F)cc1)N=O | 89.8
- C-H: CC(=O)NC([CH]c1ccc(F)cc1)N=O + hydrogen atom ([H]) | 93.8
- C-N: acetyl radical (C[C]=O) + [NH]C(Cc1ccc(F)cc1)N=O | 96.9
- C-H: [CH2]C(=O)NC(Cc1ccc(F)cc1)N=O + hydrogen atom ([H]) | 98.4
- C-H: CC(=O)NC(Cc1[c]cc(F)cc1)N=O + hydrogen atom ([H]) | 113.0
- C-H: CC(=O)NC(Cc1c[c]c(F)cc1)N=O + hydrogen atom ([H]) | 115.2
- C-F: CC(=O)NC(Cc1cc[c]cc1)N=O + fluorine atom ([F]) | 126.5

OB(O)C1C=CCCC1Cl:

- C-H: OB(O)[C]1C=CCCC1Cl + hydrogen atom ([H]) | 78.4
- C-H: OB(O)C1C=C[CH]CC1Cl + hydrogen atom ([H]) | 83.5
- C-Cl: OB(O)C1[CH]CCC=C1 + chlorine atom ([Cl]) | 84.4
- C-B: O[B]O + ClC1[CH]C=CCC1 | 86.6
- C-H: OB(O)C1C=CCC[C]1Cl + hydrogen atom ([H]) | 95.4
- C-H: OB(O)C1C=CC[CH]C1Cl + hydrogen atom ([H]) | 97.6
- C-H: OB(O)C1[C]=CCCC1Cl + hydrogen atom ([H]) | 108.7
- C-H: OB(O)C1C=[C]CCC1Cl + hydrogen atom ([H]) | 109.3
- O-H: [O]B(O)C1C=CCCC1Cl + hydrogen atom ([H]) | 114.1
- B-O: hydroxyl radical ([OH]) + O[B]C1C=CCCC1Cl | 150.6

CC(=O)CC(=O)NCC(C)C:

- C-C: acetyl radical (C[C]=O) + [CH2]C(=O)NCC(C)C | 81.3
- C-C: [CH2]NC(=O)CC(C)=O + isopropyl radical (C[CH]C) | 82.0
- C-C: [CH2]C(C)=O + CC(C)CN[C]=O | 83.2
- C-C: methyl radical ([CH3]) + CC(C)CNC(=O)C[C]=O | 86.0
- C-C: C[CH]CNC(=O)CC(C)=O + methyl radical ([CH3]) | 89.6
- C-H: CC(=O)[CH]C(=O)NCC(C)C + hydrogen atom ([H]) | 90.9
- C-H: CC(=O)CC(=O)N[CH]C(C)C + hydrogen atom ([H]) | 93.6
- C-H: [CH2]C(=O)CC(=O)NCC(C)C + hydrogen atom ([H]) | 96.4
- C-H: C[C](C)CNC(=O)CC(C)=O + hydrogen atom ([H]) | 98.1
- C-N: CC(=O)CC([NH])=O + [CH2]C(C)C | 99.2
- C-N: CC(=O)C[C]=O + CC(C)C[NH] | 99.5
- C-H: [CH2]C(C)CNC(=O)CC(C)=O + hydrogen atom ([H]) | 101.8
- N-H: CC(=O)CC(=O)[N]CC(C)C + hydrogen atom ([H]) | 110.4

CNC(C)(F)c1cnc(Nc2ncsn2)cn1:

- C-C: CN[C](F)c1cnc(Nc2ncsn2)cn1 + methyl radical ([CH3]) | 75.8
- C-N: C[NH] + C[C](F)c1cnc(Nc2ncsn2)cn1 | 76.4
- C-N: methyl radical ([CH3]) + CC([NH])(F)c1cnc(Nc2ncsn2)cn1 | 84.6
- C-H: [CH2]NC(C)(F)c1cnc(Nc2ncsn2)cn1 + hydrogen atom ([H]) | 93.6
- C-N: CNC(C)(F)c1cn[c]cn1 + [NH]c1ncsn1 | 96.5
- N-H: C[N]C(C)(F)c1cnc(Nc2ncsn2)cn1 + hydrogen atom ([H]) | 97.5
- C-C: CN[C](C)F + [c]1cnc(Nc2ncsn2)cn1 | 97.6
- N-H: CNC(C)(F)c1cnc([N]c2ncsn2)cn1 + hydrogen atom ([H]) | 98.7
- C-F: CN[C](C)c1cnc(Nc2ncsn2)cn1 + fluorine atom ([F]) | 99.1
- C-N: CNC(C)(F)c1cnc([NH])cn1 + [c]1ncsn1 | 100.4
- C-H: [CH2]C(F)(NC)c1cnc(Nc2ncsn2)cn1 + hydrogen atom ([H]) | 102.9
- C-H: CNC(C)(F)c1[c]nc(Nc2ncsn2)cn1 + hydrogen atom ([H]) | 107.6
- C-H: CNC(C)(F)c1cnc(Nc2ncsn2)[c]n1 + hydrogen atom ([H]) | 108.0
- C-H: CNC(C)(F)c1cnc(Nc2n[c]sn2)cn1 + hydrogen atom ([H]) | 112.1